## Calculated bonds broken and formed (isolated molecules, 298.15 K, bond dissociation enthalpies in kJ/mol, ±2 kJ/mol)

CC(C)c1ccc(C=O)s1 + hydrogen bromide (Br) → CC(C)Br + 2-formylthiophene (O=Cc1cccs1): ΔH 22 kJ/mol
  broken: C-C in CC(C)c1ccc(C=O)s1 446, Br-H in hydrogen bromide (Br) 365
  formed: C-Br in CC(C)Br 298, C-H in 2-formylthiophene (O=Cc1cccs1) 491